## Reaction thermochemistry, calculated (isolated molecules, 298.15 K, ±0.03 eV)

reaction	type	heat of reaction (eV)
CS(=O)CC(=O)OCC1CC=CCC1 → C=CCOC(=O)CS(C)=O + 1,3-butadiene, C=CC=C	reverse of the Diels-Alder reaction with 1,3-butadiene	1.835
CS(=O)CC(=O)OCCCO → C=CCOC(=O)CS(C)=O + water, O	reverse of the addition of water to the C=C bond	0.440
COC(=O)C1CN(S(C)(=O)=O)C(Cl)CO1 + hydrogen chloride, Cl → COC(=O)C1CN(S(C)(=O)=O)CCO1 + chlorine, ClCl	reverse of the chlorination of a saturated carbon	1.362
methanol, CO + CS(=O)(=O)N1CCOC(C(=O)O)C1 → COC(=O)C1CN(S(C)(=O)=O)CCO1 + water, O	reverse of the hydrolysis of the C(=O)-O bond	-0.239
COCC(=O)C=CCc1ccc(Cl)cc1 + hydrogen chloride, Cl → COCC(=O)C=CCc1ccccc1 + chlorine, ClCl	reverse of the chlorination of the aromatic ring	1.271
COCC(=O)CC(O)Cc1ccccc1 → COCC(=O)C=CCc1ccccc1 + water, O	reverse of the addition of water to the C=C bond	0.487